Conformers (computed, gas phase, atoms numbered as in the SMILES, hydrogens last, ±0.1 kcal/mol):

**CC(C)(C)c1nccc(CF)n1**

conformer	shape	energy above the lowest (kcal/mol)
1	C1-C2-C5-N6 -177°; C8-C9-C10-F11 0°	0.00
2	C1-C2-C5-N6 121°; C8-C9-C10-F11 0°	0.06
3	C1-C2-C5-N6 -100°; C8-C9-C10-F11 2°	0.24
4	C1-C2-C5-N6 -91°; C8-C9-C10-F11 -1°	0.29

**CC(C)(C)c1nccc(O)n1**

conformer	shape	energy above the lowest (kcal/mol)
1	C1-C2-C5-N6 -81°; C8-C9-O10-H23 180°	0.00
2	C1-C2-C5-N6 0°; C8-C9-O10-H23 0°	4.41